## Calculated conformers (gas phase, atoms numbered as in the SMILES, hydrogens last, from a machine-learned potential, ±0.1 kcal/mol)

### C[S@](=O)[C@@H]1CC[C@@H]1c1ccncc1

{"conformer": "1", "shape": "C1-S2-C4-C5 172°; C6-C7-C8-C9 -28°", "relative_energy_kcal_per_mol": 0.00}
{"conformer": "2", "shape": "C1-S2-C4-C5 -69°; C6-C7-C8-C9 173°", "relative_energy_kcal_per_mol": 0.04}
{"conformer": "3", "shape": "C1-S2-C4-C5 -71°; C6-C7-C8-C9 19°", "relative_energy_kcal_per_mol": 1.09}
{"conformer": "4", "shape": "C1-S2-C4-C5 52°; C6-C7-C8-C9 -159°", "relative_energy_kcal_per_mol": 1.33}

### CS[C@H]1CC[C@@H]1C(F)F

{"conformer": "1", "shape": "C1-S2-C3-C4 172°; C5-C6-C7-F8 -56°", "relative_energy_kcal_per_mol": 0.00}
{"conformer": "2", "shape": "C1-S2-C3-C4 75°; C5-C6-C7-F8 67°", "relative_energy_kcal_per_mol": 0.21}
{"conformer": "3", "shape": "C1-S2-C3-C4 -52°; C5-C6-C7-F8 69°", "relative_energy_kcal_per_mol": 0.24}
{"conformer": "4", "shape": "C1-S2-C3-C4 176°; C5-C6-C7-F8 64°", "relative_energy_kcal_per_mol": 0.46}
{"conformer": "5", "shape": "C1-S2-C3-C4 69°; C5-C6-C7-F8 -172°", "relative_energy_kcal_per_mol": 1.13}

### CS[C@H]1CC[C@H]1C(N)=O

{"conformer": "1", "shape": "C1-S2-C3-C4 -38°; C5-C6-C7-N8 -178°; C6-C7-N8-H19 -169°", "relative_energy_kcal_per_mol": 0.00}
{"conformer": "2", "shape": "C1-S2-C3-C4 172°; C5-C6-C7-N8 -13°; C6-C7-N8-H19 14°", "relative_energy_kcal_per_mol": 0.96}
{"conformer": "3", "shape": "C1-S2-C3-C4 -53°; C5-C6-C7-N8 153°; C6-C7-N8-H19 -29°", "relative_energy_kcal_per_mol": 1.05}
{"conformer": "4", "shape": "C1-S2-C3-C4 74°; C5-C6-C7-N8 -177°; C6-C7-N8-H19 -19°", "relative_energy_kcal_per_mol": 1.06}
{"conformer": "5", "shape": "C1-S2-C3-C4 74°; C5-C6-C7-N8 150°; C6-C7-N8-H19 -27°", "relative_energy_kcal_per_mol": 1.60}